Computed bonds broken and formed (gas phase, 298.15 K, bond dissociation enthalpies in kJ/mol, ±2 kJ/mol):

NCCNC(=O)OCCO + hydrogen sulfide (S) -> O=C(NCS)OCCO + methylamine (CN); broken C-C in NCCNC(=O)OCCO 325, S-H in hydrogen sulfide (S) 380; formed C-S in O=C(NCS)OCCO 290, C-H in methylamine (CN) 388; ΔH 705 - 678 = 27 kJ/mol

O=Cc1coc(C=O)n1 + hydrogen ([H][H]) -> O=Cc1ncco1 + formaldehyde (C=O); broken C-C in O=Cc1coc(C=O)n1 434, H-H in hydrogen ([H][H]) 435; formed C-H in O=Cc1ncco1 500, C-H in formaldehyde (C=O) 368; ΔH 869 - 868 = 1 kJ/mol

C=CCOC(C=C)Oc1ccccc1 + water (O) -> C=CCOC(O)C=C + phenol (Oc1ccccc1); broken C-O in C=CCOC(C=C)Oc1ccccc1 227, O-H in water (O) 496; formed C-O in C=CCOC(O)C=C 351, O-H in phenol (Oc1ccccc1) 367; ΔH 723 - 718 = 5 kJ/mol

CC(=O)Oc1ccc2cc(Cl)oc2c1 + chloromethane (CCl) -> methane (C) + CC(=O)Oc1ccc2c(Cl)c(Cl)oc2c1; broken H-C in CC(=O)Oc1ccc2cc(Cl)oc2c1 508, C-Cl in chloromethane (CCl) 350; formed H-C in methane (C) 438, C-Cl in CC(=O)Oc1ccc2c(Cl)c(Cl)oc2c1 427; ΔH 858 - 865 = -7 kJ/mol

NC(=O)c1ccc([N+](=O)[O-])cn1 + hydrogen chloride (Cl) -> NC(=O)c1ncc([N+](=O)[O-])cc1Cl + hydrogen ([H][H]); broken C-H in NC(=O)c1ccc([N+](=O)[O-])cn1 487, Cl-H in hydrogen chloride (Cl) 431; formed C-Cl in NC(=O)c1ncc([N+](=O)[O-])cc1Cl 386, H-H in hydrogen ([H][H]) 435; ΔH 918 - 821 = 97 kJ/mol

Clc1ccccc1C1CC1 + hydrogen bromide (Br) -> Clc1ccccc1Br + cyclopropane (C1CC1); broken C-C in Clc1ccccc1C1CC1 477, Br-H in hydrogen bromide (Br) 365; formed C-Br in Clc1ccccc1Br 342, C-H in cyclopropane (C1CC1) 455; ΔH 842 - 797 = 45 kJ/mol